**Interaction energies, computed (gas phase, molecules kept rigid in the shapes that they have in contact, zero with the same shapes far apart, machine-learned potential, ±0.1 kcal/mol)**

**C1CCCC1 and NN, C···N**

distance (Å)  energy (kcal/mol)
3.21          -1.0
3.41          -2.2
3.61          -2.4
3.81          -2.3
4.01          -2.0
4.31          -1.5
4.61          -1.1
5.11          -0.6
5.61          -0.4
6.61          -0.1
7.61          -0.1
9.61          0.0

**c1cnc[nH]1 and Fc1ccccc1, H···C**

distance (Å)  energy (kcal/mol)
2.13          -2.5
2.33          -4.2
2.53          -4.5
2.73          -4.3
2.93          -3.9
3.23          -3.1
3.53          -2.4
4.03          -1.6
4.53          -1.0
5.53          -0.5
6.53          -0.3
8.53          -0.1

**C[C@@](N)(O)S and CO, S···H**

distance (Å)  energy (kcal/mol)
2.06          -5.4
2.26          -9.4
2.46          -10.3
2.66          -9.8
2.86          -8.6
3.16          -6.5
3.46          -4.7
3.96          -2.7
4.46          -1.5
5.46          -0.6
6.46          -0.3
8.46          -0.1